# Bonds broken and formed, computed (isolated molecules, 298.15 K, bond dissociation enthalpies in kJ/mol, ±2 kJ/mol)

NCc1cc(Br)no1 + OO -> Oc1cc(Br)no1 + NCO; broken C-C in NCc1cc(Br)no1 436, O-O in OO 210; formed C-O in Oc1cc(Br)no1 498, C-O in NCO 387; ΔH 646 - 885 = -239 kJ/mol